A distorted molecule: calculated positions (Å) and forces (eV/Å, ±0.009); atoms in the order of the SMILES, hydrogens last

CC(C)c1cccnc1CCO:

Energy above the relaxed shape: 11.835 eV

atom  x (Å)   y (Å)   z (Å)   Fx (eV/Å)  Fy (eV/Å)  Fz (eV/Å)
C1    -1.858  -0.699  -1.508  6.173      -23.779    1.974
C2    -1.195  -1.171  -0.304  4.566      1.289      2.286
C3    -0.947  -2.652  -0.263  -5.519     -1.919     8.244
C4    0.373   -0.570  -0.209  -2.485     -1.221     0.433
C5    1.418   -1.292  -0.844  -1.145     11.030     4.402
C6    2.544   -0.516  -0.906  4.445      -8.493     -1.696
C7    2.659   0.636   -0.320  0.282      2.275      0.469
N8    1.667   1.267   0.244   2.772      3.808      1.740
C9    0.633   0.640   0.478   -8.336     -1.161     -1.088
C10   -0.751  1.426   1.012   5.728      1.719      1.774
C11   -0.380  2.957   1.393   6.946      -4.581     -4.316
O12   0.731   2.923   2.492   0.219      -0.499     -4.674
H13   -1.864  0.069   -1.719  -0.687     23.596     -6.006
H14   -2.640  -1.282  -1.534  -4.925     -2.053     -0.769
H15   -1.129  -1.337  -2.551  -1.968     2.022      2.743
H16   -1.814  -0.825  0.609   1.286      -0.846     -1.185
H17   -0.591  -3.412  -0.865  0.909      -0.518     -2.134
H18   -2.217  -3.092  0.080   3.397      0.767      -1.427
H19   -0.524  -2.977  0.933   -0.780     1.135      -3.525
H20   1.066   -2.096  -1.095  -1.876     -9.044     -3.660
H21   3.478   -1.328  -1.070  -1.672     3.148      -0.252
H22   3.492   1.202   -0.228  3.043      1.035      -0.416
H23   -1.458  1.356   0.280   -1.893     -0.080     -1.839
H24   -1.004  0.941   1.913   -0.732     -0.624     1.004
H25   -1.175  3.480   1.559   -4.388     3.135      2.274
H26   -0.042  3.454   0.200   -0.212     -1.231     3.670
H27   1.574   2.589   1.889   -3.152     1.091      1.974